Calculated positions (pm), relaxed positions (pm), forces (nN, ±0.014) and work on the way back, half of force times distance (zJ), distorted molecules. Atoms in the order of the SMILES, hydrogens last

CC(=O)OC(=O)C(=O)C1CCC1:

{"atoms": ["C", "C", "O", "O", "C", "O", "C", "O", "C", "C", "C", "C", "H", "H", "H", "H", "H", "H", "H", "H", "H", "H"],
 "positions": [[239.8, -116.4, 290.6], [199.0, -87.9, 148.8], [185.6, 2.9, 93.7], [134.6, -205.9, 88.9], [46.2, -163.8, -20.3], [28.1, -246.0, -107.5], [-53.9, -63.2, 16.7], [-106.6, -55.0, 122.6], [-114.6, 23.1, -111.1], [-210.3, 153.7, -60.8], [-133.0, 188.6, -176.0], [-25.7, 108.8, -158.2], [151.0, -175.8, 328.5], [296.8, -225.2, 278.1], [303.2, -65.7, 303.2], [-175.8, -44.1, -170.0], [-325.0, 134.6, -83.5], [-187.1, 183.9, 29.8], [-96.1, 303.9, -169.4], [-192.3, 204.4, -263.6], [50.5, 130.3, -98.1], [22.0, 75.1, -257.4]],
 "relaxed_positions": [[238.7, -143.4, 276.3], [187.1, -103.0, 142.5], [199.3, 3.2, 88.6], [122.3, -207.9, 80.9], [32.0, -174.1, -16.9], [20.8, -239.0, -116.2], [-64.9, -60.3, 20.2], [-89.0, -39.7, 136.7], [-123.3, 13.2, -95.2], [-209.2, 137.2, -65.6], [-137.6, 209.2, -182.1], [-24.3, 104.3, -173.9], [153.5, -156.5, 342.9], [290.6, -238.7, 269.0], [304.6, -66.4, 314.7], [-171.1, -57.7, -162.7], [-317.0, 125.6, -71.1], [-182.4, 179.4, 31.0], [-109.9, 313.2, -167.3], [-193.4, 199.9, -275.1], [57.4, 137.2, -110.0], [15.8, 64.5, -266.7]],
 "forces": [[-22.267, -28.731, -10.859], [-2.033, -22.673, 11.132], [-0.454, 23.157, -12.028], [-0.03, 1.723, -1.672], [2.769, -7.523, 2.889], [0.349, 3.023, 0.754], [-4.81, 3.498, -5.771], [0.53, -0.487, 2.732], [-8.275, -12.854, 14.057], [-6.551, -9.551, -6.163], [-2.661, 21.849, -3.211], [10.918, -2.903, -14.269], [1.342, 3.607, 1.603], [-1.241, 3.846, -0.087], [23.501, 21.33, 9.249], [0.518, 0.157, -0.773], [3.809, 0.903, 1.542], [1.727, 2.537, 6.557], [-1.275, -2.286, -0.396], [0.125, -1.966, -1.551], [4.302, 2.659, 4.273], [-0.285, 0.682, 1.993]],
 "work": [[478.0], [148.0], [31.0], [5.0], [24.0], [6.0], [21.0], [20.0], [211.0], [90.0], [241.0], [126.0], [48.0], [-22.0], [62.0], [-3.0], [21.0], [2.0], [-2.0], [13.0], [-1.0], [-12.0]]}

Sum of the work: 1509 zJ. Energy above the relaxed shape: 1475 zJ

C=CC[C@@H](CC(F)F)C(=O)O:

{"atoms": ["C", "C", "C", "C", "C", "C", "F", "F", "C", "O", "O", "H", "H", "H", "H", "H", "H", "H", "H", "H", "H"],
 "positions": [[198.6, 258.0, 90.7], [89.9, 169.3, 117.8], [9.3, 140.8, -10.6], [-3.0, -21.3, -50.5], [-58.1, -85.5, 66.7], [-72.2, -247.1, 42.0], [-124.1, -307.4, 166.7], [58.2, -289.4, 51.9], [-77.1, -34.6, -154.5], [-195.7, -96.3, -192.7], [8.8, -2.2, -278.2], [229.1, 284.2, 11.4], [247.2, 265.6, 186.7], [54.1, 139.3, 209.2], [37.5, 171.2, -96.6], [-94.1, 167.1, 11.5], [90.3, -55.1, -59.8], [-16.1, -82.6, 168.9], [-180.0, -59.1, 93.0], [-118.3, -275.7, -41.5], [-56.3, -11.8, -357.7]],
 "relaxed_positions": [[195.9, 238.8, 100.5], [82.1, 170.1, 108.1], [-0.5, 133.5, -11.2], [-3.9, -18.4, -38.1], [-70.8, -94.9, 75.1], [-68.9, -244.2, 55.9], [-121.0, -304.4, 166.0], [60.0, -287.7, 44.3], [-76.6, -40.9, -168.5], [-188.8, -83.1, -179.9], [-1.6, -5.0, -274.4], [234.5, 272.7, 5.3], [253.1, 263.0, 188.9], [46.2, 138.4, 205.4], [39.6, 183.9, -99.2], [-103.4, 168.0, 2.5], [98.8, -52.6, -51.1], [-19.7, -74.5, 169.1], [-174.9, -63.9, 84.8], [-124.0, -279.0, -31.0], [-56.1, -19.7, -352.7]],
 "forces": [[-11.02, -11.449, 22.206], [4.691, 5.347, -10.744], [-4.567, -6.887, 9.917], [2.307, 6.715, 14.986], [-10.093, -6.765, 4.998], [5.546, 4.531, 12.275], [-0.056, 2.103, -4.661], [-0.531, -0.496, -1.926], [-13.426, -7.289, -24.124], [10.379, 6.363, 5.409], [-5.655, -0.511, 1.558], [6.211, 5.638, -16.985], [1.527, 1.822, -0.517], [-0.621, -0.891, 3.101], [4.044, 5.328, -8.479], [-0.201, 0.272, -0.62], [6.12, -1.672, -1.763], [0.946, 0.649, -1.609], [5.226, -0.335, -1.779], [-3.232, -2.633, -4.839], [2.407, 0.162, 3.599]],
 "work": [[234.0], [36.0], [45.0], [102.0], [117.0], [101.0], [5.0], [6.0], [188.0], [112.0], [33.0], [36.0], [2.0], [-3.0], [49.0], [4.0], [16.0], [1.0], [21.0], [-12.0], [9.0]]}

Sum of the work: 1102 zJ. Energy above the relaxed shape: 1089 zJ